Arch cut from silicon, H48Si28, heated, 1.5 ps at each temperature, computed

temperature (K): 300, 700, 1100, 1600, 2200
bonds left from before heating: 100%, 100%, 100%, 100%, 100%
pieces: 1, 1, 1, 1, 1
outcome: holds its shape, holds its shape, bends but holds, bends but holds, bends but holds